Torsional profiles of C[C@@H](N)[N+](=O)[O-], calculated (isolated molecules, the rest relaxed at each angle, atoms numbered as in the SMILES, hydrogens last, ±0.4 kJ/mol)

C1-C2-N4-O5 angle (degrees)	energy (kJ/mol)
-120	1.2
-60	3.0
0	6.4
60	1.3
120	2.9
180	6.4